Conformers of C[C@H]1CCC[C@H]2SCC[C@H](C[C@H]3CCCCC[C@@H]3F)[C@@H]2CS1 (computed, isolated molecules, atoms numbered as in the SMILES, hydrogens last, ±0.1 kcal/mol)

conformer,shape,relative energy (kcal/mol)
1,C9-C10-C11-C12 58°; C10-C11-C12-C13 51°; C5 on C6 equatorial; C11 on C10 axial; C21 on C20 equatorial,0.00
2,C9-C10-C11-C12 119°; C10-C11-C12-C13 160°; C5 on C6 equatorial; C11 on C10 axial; C21 on C20 equatorial,2.11
3,C9-C10-C11-C12 112°; C10-C11-C12-C13 165°; C5 on C6 equatorial; C11 on C10 axial; C21 on C20 equatorial,2.12
4,C9-C10-C11-C12 59°; C10-C11-C12-C13 54°; C5 on C6 equatorial; C11 on C10 axial; C21 on C20 equatorial,2.41
5,C9-C10-C11-C12 -57°; C10-C11-C12-C13 101°; C5 on C6 equatorial; C11 on C10 axial; C21 on C20 equatorial,2.99